Isomers of C14H20F3NO2S, calculated (gas phase, 298.15 K, from a machine-learned potential, ±0.013 eV)

| isomer | relative enthalpy (eV) |
| --- | --- |
| O=C(O[C@@]1(C(F)(F)F)CCCS1)[C@H]1C[C@@H]2CCCC[C@H]2N1 | 0.042 |
| O=C(O[C@@]1(C(F)(F)F)CCCS1)[C@@H]1C[C@@H]2CCCC[C@@H]2N1 | 0.036 |
| O=C(O[C@@]1(C(F)(F)F)CCCS1)[C@@H]1C[C@@H]2CCCC[C@H]2N1 | 0.034 |
| O=C(O[C@@]1(C(F)(F)F)CCCS1)[C@H]1C[C@@H]2CCCC[C@@H]2N1 | 0.000 |